Bond strengths of NC(=O)CC(=O)CO, computed (gas phase, 298.15 K, ±1.9 kJ/mol)

bond	radicals formed	bond dissociation enthalpy (kJ/mol)
C-H	NC(=O)CC(=O)[CH]O + hydrogen atom, [H]	333.8
C-C	N[C]=O + [CH2]C(=O)CO	342.4
C-C	NC(=O)C[C]=O + [CH2]O	349.6
C-C	[CH2]C(N)=O + O=[C]CO	350.3
C-O	[CH2]C(=O)CC(N)=O + hydroxyl radical, [OH]	374.3
C-H	NC(=O)[CH]C(=O)CO + hydrogen atom, [H]	382.6
C-N	amino radical, [NH2] + O=[C]CC(=O)CO	425.3
O-H	NC(=O)CC(=O)C[O] + hydrogen atom, [H]	454.9
N-H	[NH]C(=O)CC(=O)CO + hydrogen atom, [H]	480.0